## House of single atoms of Ca and F, Ca8F8, calculated

Start (Å):
F (-4.15, -0.01, 0.02); Ca (-2.26, 0.12, -0.01); F (-0.24, -0.09, 0.08); Ca (1.65, 0.07, 0.03); F (3.80, -0.01, 0.00); Ca (4.15, 1.44, 0.10); F (4.20, 3.35, -0.10); Ca (4.33, 5.39, -0.01); F (3.01, 6.82, 0.09); Ca (1.65, 8.21, -0.08); F (0.16, 9.63, -0.03); Ca (-1.18, 8.55, -0.02); F (-2.60, 7.23, 0.04); Ca (-4.06, 5.82, 0.10); F (-4.05, 3.93, -0.08); Ca (-4.18, 1.92, -0.04)

Relaxed: Ca8F8
Energy released: 1309 kJ/mol, ±2%

Relaxed positions (Å):
F -4.20 1.28 -1.14
Ca -2.20 1.04 -0.39
F -0.17 0.41 -0.56
Ca 1.33 1.84 0.01
F 3.21 1.48 0.99
Ca 4.49 3.19 1.09
F 6.01 4.05 -0.12
Ca 5.67 6.17 -0.11
F 3.89 6.61 -1.23
Ca 2.12 5.61 -0.54
F 0.07 6.16 -0.32
Ca -1.51 4.83 0.27
F -2.84 5.96 1.53
Ca -4.83 6.17 0.83
F -5.86 4.30 0.70
Ca -4.95 3.28 -0.92

* * *

## Pair of linked rings of single atoms of O, O24

Start (Å):
O (2.69, -0.00, 0.06); O (2.25, 1.54, -0.01); O (1.36, 2.31, 0.03); O (0.02, 2.73, 0.09); O (-1.48, 2.39, 0.10); O (-2.28, 1.31, 0.09); O (-2.52, 0.12, -0.05); O (-2.34, -1.34, -0.02); O (-1.40, -2.43, -0.10); O (-0.04, -2.71, 0.07); O (1.28, -2.26, 0.01); O (2.15, -1.30, 0.03); O (5.39, 0.04, 0.02); O (5.18, -0.03, 1.33); O (4.10, -0.05, 2.15); O (2.78, 0.03, 2.67); O (1.38, 0.05, 2.35); O (0.44, 0.01, 1.31); O (0.08, 0.08, -0.06); O (0.44, -0.10, -1.17); O (1.31, 0.08, -2.33); O (2.76, 0.11, -2.50); O (4.01, -0.12, -2.23); O (5.02, -0.03, -1.34)

Relaxed: 4 O3 and 6 O2 (oxygen)
Energy released: 4145 kJ/mol, ±2%

* * *

## Snake of single atoms of B and N, B6N6

Start (Å):
N (0.03, -0.02, 0.01); B (0.83, 1.31, 0.03); N (2.04, 2.02, -0.01); B (3.21, 1.11, -0.01); N (3.98, -0.27, -0.09); B (4.88, -1.45, -0.13); N (6.19, -2.02, 0.07); B (7.31, -0.97, -0.06); N (8.02, 0.47, 0.08); B (9.02, 1.59, -0.04); N (10.21, 1.91, 0.01); B (11.26, 0.77, -0.09)

Relaxed: B6N6
Energy released: 1178 kJ/mol, ±2%

Relaxed positions (Å):
N -1.64 0.25 0.01
B -0.31 0.22 0.01
N 1.03 0.19 0.00
B 2.31 0.20 -0.00
N 3.65 0.20 -0.01
B 4.92 0.25 -0.01
N 6.26 0.30 -0.02
B 7.53 0.37 -0.03
N 8.87 0.45 -0.04
B 10.13 0.56 -0.04
N 11.48 0.67 -0.04
B 12.73 0.78 -0.05

* * *

## Spider of single atoms of N, N38

Start (Å):
N (0.86, 1.15, -0.12); N (-0.28, 1.47, -0.01); N (-1.11, 0.56, -0.06); N (-1.34, -0.48, -0.06); N (-0.28, -1.32, -0.02); N (0.85, -1.10, -0.11); N (2.45, 1.09, 0.59); N (3.68, 1.57, 1.01); N (4.31, 1.85, 0.13); N (5.25, 2.29, -0.93); N (1.05, 2.56, 0.80); N (1.55, 3.65, 1.21); N (1.87, 4.53, 0.09); N (2.09, 5.33, -0.98); N (-1.04, 2.52, 0.67); N (-1.45, 3.59, 1.23); N (-1.99, 4.40, 0.27); N (-2.27, 5.27, -0.94); N (-2.70, 1.07, 0.65); N (-3.70, 1.45, 1.15); N (-4.39, 1.78, 0.12); N (-5.35, 2.14, -0.92); N (-2.55, -0.95, 0.66); N (-3.63, -1.56, 1.03); N (-4.38, -1.87, 0.04); N (-5.27, -2.15, -0.98); N (-0.95, -2.43, 0.66); N (-1.48, -3.65, 1.15); N (-1.76, -4.51, 0.21); N (-2.16, -5.44, -1.09); N (1.07, -2.54, 0.71); N (1.59, -3.55, 1.09); N (1.86, -4.43, 0.12); N (2.28, -5.24, -1.06); N (2.49, -1.12, 0.73); N (3.64, -1.44, 1.20); N (4.38, -1.80, 0.09); N (5.23, -2.13, -0.89)

Relaxed: N8 and 15 N2 (nitrogen)
Energy released: 101.1 eV, ±2%

Relaxed positions (Å):
N -0.37 1.58 0.35
N -1.20 1.22 -0.32
N -2.07 0.94 -1.19
N -2.98 -0.04 -0.77
N 0.08 -2.49 -0.53
N 0.45 -1.47 -0.69
N 3.90 1.07 2.48
N 4.84 1.59 2.71
N 6.85 1.96 0.01
N 7.55 2.80 0.09
N 0.56 3.75 2.75
N 1.65 3.68 2.60
N 2.85 7.93 -2.57
N 3.08 8.56 -3.44
N -2.94 3.18 1.65
N -2.83 4.25 1.88
N -3.86 6.27 -2.34
N -4.60 7.08 -2.34
N -5.68 0.94 1.25
N -5.96 1.81 1.86
N -8.44 2.75 -0.39
N -9.46 3.10 -0.60
N -2.74 -0.51 0.36
N -3.64 -1.49 0.78
N -4.56 -1.70 -0.07
N -5.43 -1.99 -0.72
N -1.35 -3.42 2.45
N -2.08 -4.20 2.20
N -2.21 -4.43 -2.38
N -2.71 -3.69 -1.74
N 1.77 -4.80 2.11
N 2.77 -4.75 2.56
N 2.71 -7.67 -1.12
N 3.60 -8.18 -1.51
N 5.00 -2.21 2.53
N 5.90 -2.32 3.15
N 9.64 -4.22 -1.37
N 10.31 -4.29 -2.23

Heated to 2200 K, 1.5 ps at each temperature: 19 N2 (nitrogen)

* * *

## Spring of single atoms of H, H24

Start (Å):
H 1.05 0.75 0.11
H 0.34 1.25 0.27
H -0.37 1.15 0.55
H -1.18 0.56 0.67
H -1.29 -0.10 0.86
H -0.92 -0.83 1.04
H -0.21 -1.16 1.16
H 0.61 -1.15 1.28
H 1.03 -0.59 1.52
H 1.20 0.05 1.60
H 0.83 0.96 1.93
H 0.15 1.30 2.17
H -0.86 1.10 2.19
H -1.26 0.44 2.41
H -1.12 -0.39 2.55
H -0.94 -1.02 2.73
H 0.01 -1.31 2.90
H 0.65 -1.00 3.08
H 1.27 -0.32 3.25
H 1.14 0.53 3.43
H 0.82 0.97 3.48
H -0.02 1.27 3.86
H -0.90 0.96 3.96
H -1.29 0.21 4.12

Relaxed: 11 H2 and 2 H
Energy released: 462 kcal/mol, ±2%

Relaxed positions (Å):
H 0.63 0.51 -0.03
H -0.17 1.01 -0.27
H -1.05 0.60 -0.30
H -1.77 0.05 -0.28
H -1.87 -1.02 -0.00
H -1.25 -1.62 0.28
H -0.46 -2.11 0.56
H 0.42 -1.70 0.56
H 1.15 -1.17 0.48
H 1.25 -0.10 0.20
H 1.20 1.18 1.95
H 0.61 1.63 1.92
H -1.65 1.88 1.46
H -1.95 1.20 1.53
H -2.19 -1.09 2.10
H -1.97 -1.73 2.42
H 0.32 -1.73 2.81
H 0.90 -1.30 2.60
H 3.61 0.45 4.57
H 3.12 0.64 5.10
H 1.51 2.63 5.53
H 1.13 3.09 5.97
H -1.03 1.33 5.95
H -1.69 0.99 5.99

Heated to 2200 K, 1.5 ps at each temperature: 12 H2

* * *

## Tree of single atoms of B and N, B8N4

Start (Å):
B 0.15 0.02 -0.06
B -0.05 1.37 -0.00
B 0.07 2.89 -0.08
B -0.02 4.10 -0.02
B 0.09 5.43 -0.01
B -0.05 6.83 -0.04
N -2.93 2.96 0.02
N -1.49 2.43 0.02
N 1.41 2.35 0.02
N 3.04 2.88 0.09
B -1.93 5.44 0.01
B 1.90 5.28 -0.08

Relaxed: B8N4
Energy released: 2315 kJ/mol, ±2%

Relaxed positions (Å):
B 0.69 -0.48 0.12
B 0.19 1.23 0.06
B -0.58 3.22 -0.02
B -0.65 4.85 -0.07
B 0.77 5.87 -0.06
B 0.25 7.44 -0.12
N -2.42 1.39 -0.02
N -1.31 1.82 0.00
N 0.70 2.54 0.04
N 1.88 3.21 0.05
B -0.90 6.37 -0.12
B 1.57 4.53 0.01

Heated to 2200 K, 1.5 ps at each temperature: B8N2 and N2 (nitrogen)